Computed proton affinities (gas phase, 298.15 K, machine-learned potential, ±0.02 eV)

O=Cc1coc(Br)n1

{"ion_formed": "O=Cc1coc(Br)[nH+]1", "atom": "N", "proton_affinity_ev": 8.832}
{"ion_formed": "[OH+]=Cc1coc(Br)n1", "atom": "O", "proton_affinity_ev": 8.471}

CC(=O)OC1CCCC(c2ccccc2)O1

{"ion_formed": "CC(=[OH+])OC1CCCC(c2ccccc2)O1", "atom": "O", "proton_affinity_ev": 9.107}
{"ion_formed": "CC(=O)OC1CCCC(c2ccccc2)[OH+]1", "atom": "O", "proton_affinity_ev": 9.072}

CN(C)c1nc(C=O)co1

{"ion_formed": "CN(C)c1[nH+]c(C=O)co1", "atom": "N", "proton_affinity_ev": 9.720}
{"ion_formed": "CN(C)c1nc(C=[OH+])co1", "atom": "O", "proton_affinity_ev": 9.127}
{"ion_formed": "C[NH+](C)c1nc(C=O)co1", "atom": "N", "proton_affinity_ev": 8.795}

CC(=O)Nc1cc([Si](C)(C)C)on1

{"ion_formed": "CC(=O)Nc1cc([Si](C)(C)C)o[nH+]1", "atom": "N", "proton_affinity_ev": 9.681}
{"ion_formed": "CC(=[OH+])Nc1cc([Si](C)(C)C)on1", "atom": "O", "proton_affinity_ev": 9.451}

NCC1CN(Cc2ccccc2)CCO1

{"ion_formed": "NCC1C[NH+](Cc2ccccc2)CCO1", "atom": "N", "proton_affinity_ev": 10.273}
{"ion_formed": "[NH3+]CC1CN(Cc2ccccc2)CCO1", "atom": "N", "proton_affinity_ev": 10.036}

O=CC=CC=C[N+](=O)[O-]

{"ion_formed": "O=[N+]([O-])C=CC=CC=[OH+]", "atom": "O", "proton_affinity_ev": 8.247}